# Conformers of CNCO[C@@]1(S(N)(=O)=O)C[C@](C(F)F)([N+](=O)[O-])[C@H](N)C[C@@H]1C(N)=O, calculated (gas phase, atoms numbered as in the SMILES, hydrogens last, machine-learned potential, ±0.4 kJ/mol)

| conformer | shape | energy above the lowest (kJ/mol) |
| --- | --- | --- |
| 1 | C1-N2-C3-O4 -62°; N2-C3-O4-C5 -166°; C3-O4-C5-S6 -58°; O4-C5-S6-N7 -164°; C5-S6-N7-H31 86°; hydrogen bond N7-H···O24 2.08 Å | 0.0 |
| 2 | C1-N2-C3-O4 130°; N2-C3-O4-C5 -74°; C3-O4-C5-S6 -57°; O4-C5-S6-N7 -150°; C5-S6-N7-H31 65°; hydrogen bond N7-H···O24 2.04 Å; hydrogen bond N7-H···O17 2.02 Å; hydrogen bond N23-H···O4 2.23 Å | 2.9 |
| 3 | C1-N2-C3-O4 64°; N2-C3-O4-C5 -144°; C3-O4-C5-S6 -65°; O4-C5-S6-N7 -52°; C5-S6-N7-H31 131°; O4 on C5 equatorial; S6 on C5 axial; C12 on C11 equatorial; N15 on C11 axial; N19 on C18 equatorial; C22 on C21 equatorial; hydrogen bond N7-H···O24 2.28 Å; hydrogen bond N19-H···O16 2.15 Å; hydrogen bond N23-H···O4 2.30 Å | 7.8 |
| 4 | C1-N2-C3-O4 79°; N2-C3-O4-C5 63°; C3-O4-C5-S6 149°; O4-C5-S6-N7 -24°; C5-S6-N7-H31 -57°; O4 on C5 equatorial; S6 on C5 axial; C12 on C11 equatorial; N15 on C11 axial; N19 on C18 equatorial; C22 on C21 equatorial; hydrogen bond N7-H···O24 2.12 Å; hydrogen bond N19-H···O17 2.30 Å | 11.0 |
| 5 | C1-N2-C3-O4 172°; N2-C3-O4-C5 -63°; C3-O4-C5-S6 -146°; O4-C5-S6-N7 71°; C5-S6-N7-H31 -122°; O4 on C5 equatorial; S6 on C5 axial; C12 on C11 equatorial; N15 on C11 axial; N19 on C18 equatorial; C22 on C21 equatorial; hydrogen bond N19-H···O16 2.23 Å; hydrogen bond N23-H···O4 2.05 Å | 19.7 |